Proton affinities (calculated, gas phase, 298.15 K, machine-learned potential, ±0.5 kcal/mol)

COC(=O)c1ccc(Br)[nH]1

ion formed,atom,proton affinity (kcal/mol)
COC(=[OH+])c1ccc(Br)[nH]1,O,204.3
C[OH+]C(=O)c1ccc(Br)[nH]1,O,181.4

COC(=O)c1ccc(C(C)(C)C)[nH]1

ion formed,atom,proton affinity (kcal/mol)
COC(=[OH+])c1ccc(C(C)(C)C)[nH]1,O,212.0

COC(=O)c1ccc(CC(C)=O)[nH]1

ion formed,atom,proton affinity (kcal/mol)
COC(=[OH+])c1ccc(CC(C)=O)[nH]1,O,213.7
COC(=O)c1ccc(CC(C)=[OH+])[nH]1,O,201.8

COC(=O)c1ccc(CO)[nH]1

ion formed,atom,proton affinity (kcal/mol)
COC(=[OH+])c1ccc(CO)[nH]1,O,211.1